## Electron affinities of radicals (computed, gas phase, 298.15 K, ±0.4 kcal/mol)

radical: anion, electron affinity (kcal/mol)
- C=C(C[NH])C1CO1: C=C(C[NH-])C1CO1, 25.8
- C=C(C[O])C1CO1: C=C(C[O-])C1CO1, 50.0